**Tautomers (calculated, isolated molecules, 298.15 K, machine-learned potential, ±2 kJ/mol)**

tautomer A: tautomer B | ΔH (A to B) (kJ/mol) | ΔG (A to B) (kJ/mol)
- Brc1ccc2nc(-c3ccccc3)[nH]c2c1: Brc1ccc2[nH]c(-c3ccccc3)nc2c1 | 0.4 | 0.3
- Brc1ccc2nc(Br)[nH]c2c1: Brc1ccc2[nH]c(Br)nc2c1 | 0.4 | 0.4